Distorted molecules, computed positions (Å) and forces (kJ/mol/Å, ±0.9). Atoms in the order of the SMILES, hydrogens last

**O=CCOC(=O)CO[N+](=O)[O-]**

Energy above the relaxed shape: 180.6 kJ/mol

atom x y z Fx Fy Fz
O1 -2.209 1.711 -0.916 55.0 -81.4 194.7
C2 -2.364 1.401 0.264 -180.1 -19.0 -176.4
C3 -1.979 0.078 0.930 657.8 635.2 104.3
O4 -1.059 -0.546 0.131 -34.3 -263.1 -113.0
C5 0.125 -0.031 -0.076 110.3 352.1 124.3
O6 0.560 0.998 0.432 -92.8 -146.4 -26.2
C7 0.867 -0.759 -1.089 181.5 266.5 -380.2
O8 2.283 -0.299 -1.251 -165.0 -119.6 130.8
N9 3.075 -0.728 -0.102 -844.3 -353.7 250.1
O10 2.474 -1.432 0.822 137.0 182.2 -303.5
O11 4.107 -0.335 -0.114 700.9 237.5 -18.7
H12 -3.050 1.998 0.863 14.9 44.9 47.8
H13 -2.702 -0.503 1.222 -391.4 -311.9 116.1
H14 -1.332 0.456 1.902 -179.6 -81.0 -179.0
H15 0.835 -1.754 -0.965 4.8 -339.9 59.9
H16 0.484 -0.557 -2.157 25.3 -2.3 169.0

**c1ccc(C[C@@H]2CC[C@H]2[C@H]2CO2)cc1**

Energy above the relaxed shape: 278.4 kJ/mol

atom x y z Fx Fy Fz
C1 0.299 0.123 3.713 -48.2 682.7 217.4
C2 -0.366 1.201 3.137 -20.6 154.5 36.7
C3 -1.070 1.033 1.951 -5.2 13.2 -2.7
C4 -1.124 -0.211 1.320 -85.2 18.5 -132.5
C5 -1.811 -0.361 -0.010 -7.8 14.6 -1.8
C6 -0.965 0.220 -1.130 -2.6 2.5 -0.1
C7 -1.343 -0.077 -2.597 -1.8 -1.6 -1.4
C8 0.163 -0.213 -2.915 1.9 2.7 0.4
C9 0.420 -0.416 -1.405 -0.8 -1.5 -1.6
C10 1.616 0.222 -0.773 0.7 2.4 -1.2
C11 2.837 0.491 -1.528 0.0 -0.7 -2.4
O12 1.923 1.548 -1.222 -1.1 -0.6 1.4
C13 -0.459 -1.285 1.909 -389.0 47.6 -591.7
C14 0.096 -0.869 2.964 690.7 -1153.4 596.8
H15 0.847 0.252 4.636 1.1 -52.3 -21.4
H16 -0.337 2.172 3.611 -9.3 16.8 -7.3
H17 -1.581 1.877 1.505 1.2 -1.4 0.9
H18 -2.786 0.133 0.010 -0.1 -0.2 -3.2
H19 -1.989 -1.420 -0.212 -0.4 -0.8 0.4
H20 -0.831 1.296 -0.988 -0.1 -2.3 0.1
H21 -1.909 0.677 -3.138 -0.1 -0.7 0.9
H22 -1.856 -1.037 -2.678 1.3 1.4 0.3
H23 0.470 -1.007 -3.591 0.8 -0.2 -0.3
H24 0.583 0.737 -3.244 -0.9 -2.0 0.7
H25 0.397 -1.479 -1.146 1.0 -0.4 -0.1
H26 1.699 0.104 0.303 0.6 0.1 0.4
H27 2.877 0.218 -2.576 -0.1 -0.1 1.2
H28 3.788 0.546 -1.014 1.5 0.1 0.7
H29 -0.497 -2.257 1.435 29.4 1.7 47.5
H30 0.757 -1.966 3.541 -156.9 259.7 -137.9

**CC(C)(C)CC(=C=O)CN**

Energy above the relaxed shape: 147.4 kJ/mol

atom x y z Fx Fy Fz
C1 -0.848 -1.313 0.888 -232.3 554.8 113.0
C2 -1.236 -0.196 -0.214 439.9 -311.9 -63.5
C3 -2.476 0.442 0.071 -217.3 79.6 272.4
C4 -1.309 -0.960 -1.582 115.4 95.1 282.2
C5 -0.027 0.837 -0.308 -26.2 -295.9 383.6
C6 1.375 0.247 -0.426 -210.5 144.8 302.2
C7 1.823 -0.014 -1.572 107.0 -16.0 -165.2
O8 2.278 -0.194 -2.611 60.1 -55.7 -184.1
C9 2.264 0.170 0.773 -122.9 -36.1 209.3
N10 2.486 1.514 1.424 -155.8 -188.3 -81.5
H11 0.026 -1.786 0.712 268.8 -132.9 -57.9
H12 -0.846 -0.710 1.879 37.0 -116.8 -127.2
H13 -1.647 -1.958 0.961 -161.9 -165.8 10.8
H14 -3.345 -0.212 0.183 15.6 -24.9 -58.5
H15 -2.688 1.222 -0.592 -51.5 102.8 -126.5
H16 -2.483 0.926 1.064 37.0 3.2 -12.7
H17 -0.402 -1.479 -1.728 130.3 -11.4 -54.7
H18 -1.537 -0.268 -2.315 -52.8 92.3 -180.4
H19 -1.972 -1.736 -1.456 -209.1 -139.3 -14.4
H20 -0.270 1.500 -1.002 -68.2 267.8 -343.6
H21 -0.026 1.437 0.612 10.4 -24.7 5.0
H22 3.149 -0.385 0.518 66.6 0.0 -9.9
H23 1.724 -0.479 1.554 75.3 96.3 -91.8
H24 2.992 1.394 2.265 53.0 -16.8 86.2
H25 3.025 2.057 0.815 91.8 99.6 -92.8

**O=[N+]([O-])c1ccc(CC(O)(O)C(F)(F)F)cc1**

Energy above the relaxed shape: 452.4 kJ/mol

atom x y z Fx Fy Fz
O1 -1.756 -1.205 4.526 37.9 43.8 -244.3
N2 -2.258 -1.178 3.348 -710.3 -196.9 1012.0
O3 -3.502 -1.391 3.269 89.8 30.9 -54.9
C4 -1.636 -1.007 2.274 666.9 86.9 -867.5
C5 -0.247 -0.801 2.331 258.1 -103.2 75.6
C6 0.645 -0.813 1.158 -216.0 234.3 226.0
C7 0.058 -0.590 -0.132 -142.3 -271.3 541.1
C8 0.868 -0.358 -1.250 -87.7 -297.8 -317.7
C9 1.106 1.017 -1.487 -40.1 569.2 -271.3
O10 2.034 1.495 -0.618 52.8 61.0 200.1
O11 -0.081 2.001 -1.562 85.2 -387.5 227.9
C12 1.796 1.159 -2.857 -716.4 795.5 34.2
F13 1.987 2.697 -3.035 35.9 -303.4 69.4
F14 2.867 0.642 -2.874 567.8 -317.0 -142.5
F15 0.937 0.992 -3.861 93.8 -146.0 -25.1
C16 -1.325 -0.862 -0.175 46.8 -14.3 356.2
C17 -2.175 -1.144 0.964 399.5 187.1 -33.6
H18 0.218 -0.800 3.420 -87.5 9.2 -248.4
H19 1.664 -0.534 1.466 -23.8 -52.6 -84.7
H20 1.847 -0.802 -1.118 12.0 -30.8 -11.4
H21 0.325 -0.836 -2.159 115.2 81.9 110.6
H22 1.957 2.459 -0.492 -13.9 -67.6 -53.2
H23 -0.623 1.574 -0.808 64.4 138.0 -160.4
H24 -1.715 -0.803 -1.101 -177.6 3.1 -277.5
H25 -3.174 -1.039 0.885 -310.7 -52.3 -60.6

**O=[N+]([O-])CO/C=C\c1ccc([N+](=O)[O-])cc1**

Energy above the relaxed shape: 638.0 kJ/mol

atom x y z Fx Fy Fz
O1 -3.195 1.512 -2.303 -124.8 -89.5 236.0
N2 -3.971 1.407 -1.301 340.4 216.9 -17.6
O3 -5.120 1.674 -1.286 -277.8 -2.0 -63.9
C4 -3.444 1.314 0.198 -153.3 -8.6 53.8
O5 -2.265 0.757 0.281 584.4 355.1 -47.2
C6 -1.220 1.936 0.115 249.8 -360.1 -47.1
C7 0.177 1.573 0.078 -323.6 44.3 -34.0
C8 0.997 0.260 0.132 -341.1 959.5 10.5
C9 2.262 0.358 0.283 932.3 466.0 -97.3
C10 3.230 -0.635 0.271 -791.9 -231.8 23.7
C11 2.388 -1.830 0.279 778.4 -334.7 -98.7
N12 3.272 -3.260 0.316 186.8 358.9 327.5
O13 2.614 -4.275 0.425 162.8 30.0 -53.8
O14 4.545 -2.969 0.721 -421.4 -220.8 -188.4
C15 1.113 -2.081 0.073 -206.6 40.8 164.7
C16 0.495 -0.859 0.099 -1107.3 -799.2 -20.8
H17 -3.609 2.236 0.878 6.4 -80.0 -198.4
H18 -3.974 0.524 0.625 -236.1 -73.6 27.0
H19 -1.669 2.953 -0.150 70.0 -169.9 54.6
H20 0.789 2.414 -0.194 17.4 36.8 23.3
H21 2.736 1.388 0.130 -76.7 -106.1 73.9
H22 4.195 -0.403 0.379 335.5 -17.7 23.2
H23 0.488 -2.928 0.408 110.8 4.1 -97.5
H24 -0.719 -0.876 0.189 285.5 -18.7 -53.6

**O=C/C=C/[C@@H](C=O)CCl**

Energy above the relaxed shape: 112.4 kJ/mol

atom x y z Fx Fy Fz
O1 -3.174 -2.123 0.683 -971.4 -1538.7 178.5
C2 -2.612 -1.225 0.580 864.6 1412.6 -157.5
C3 -1.175 -1.194 0.274 92.0 66.0 -19.7
C4 -0.535 -0.029 0.133 0.5 -19.6 -0.7
C5 0.914 0.112 -0.222 1.6 5.7 -2.3
C6 1.009 0.446 -1.704 1.6 1.7 3.5
O7 1.492 1.464 -2.131 -0.9 -0.8 -1.1
C8 1.620 1.176 0.597 1.8 -3.8 -2.9
Cl9 1.632 0.729 2.321 0.2 0.6 0.8
H10 -3.089 -0.236 0.700 11.2 79.0 -1.2
H11 -0.670 -2.147 0.180 1.1 -3.4 0.0
H12 -1.094 0.896 0.247 -2.2 -0.2 0.7
H13 1.403 -0.855 -0.084 0.8 -1.3 0.5
H14 0.587 -0.318 -2.379 -0.2 0.0 0.3
H15 2.651 1.291 0.279 -0.1 0.8 1.0
H16 1.118 2.135 0.510 -0.5 1.2 0.1